Isomers (calculated, gas phase, 298.15 K)

C12H18N2O3Si (±0.03 eV):

| isomer | enthalpy above the lowest of these (eV) |
| --- | --- |
| Cc1ccccc1[Si@@](C)(CC(N)=O)[C@H](O)/C=N\O | 0.000 |
| C[Si](C)(C)CC(=O)NCc1ccc([N+](=O)[O-])cc1 | 0.693 |
| C[Si](C)(C)CNC(=O)Cc1ccc([N+](=O)[O-])cc1 | 0.922 |
| C[Si](C)(C)CN(C=O)Cc1ccc([N+](=O)[O-])cc1 | 1.340 |

C3H9NO2S (±0.007 eV):

| isomer | enthalpy above the lowest of these (eV) |
| --- | --- |
| NC[C@@H](O)[C@H](O)S | 0.000 |
| NC[C@@H](O)[C@@H](O)S | 0.016 |

C8H18ClN7O3SSi (±0.013 eV):

| isomer | enthalpy above the lowest of these (eV) |
| --- | --- |
| C[Si](C)(C)[C@@](Cl)(NC(=O)C[C@H](N)S(N)(=O)=O)c1nn[nH]n1 | 0.000 |
| C[Si](C)(C)[C@@](Cl)(NC(=O)C[C@@H](N)S(N)(=O)=O)c1nn[nH]n1 | 0.002 |

C11H10O (±0.02 eV):

| isomer | enthalpy above the lowest of these (eV) |
| --- | --- |
| 1-hydroxymethylnaphthalene (OCc1cccc2ccccc12) | 0.000 |
| 1-methoxynaphthalene (COc1cccc2ccccc12) | 0.244 |
| 2-benzylfuran (c1ccc(Cc2ccco2)cc1) | 0.712 |
| C=C/C=C/C(=O)c1ccccc1 | 1.140 |
| C=C/C=C(/C=O)c1ccccc1 | 1.239 |
| C#Cc1cccc(C(=O)CC)c1 | 1.679 |
| C#CCC(=O)c1cccc(C)c1 | 1.814 |
| C#C[C@@H](c1ccccc1)[C@H]1CO1 | 3.145 |